Reaction enthalpies from bond strengths, calculated (gas phase, 298.15 K, bond dissociation enthalpies in kcal/mol, from a machine-learned potential, ±0.5 kcal/mol):

SCC=NCS + ammonia (N) -> NCS + C=NCS
Broken: C-C in SCC=NCS 85.1, N-H in ammonia (N) 107.2
Formed: C-N in NCS 81.1, C-H in C=NCS 97.7
ΔH = 192.3 - 178.8 = 13.5 kcal/mol

O=C(OCCO)C(O)C(F)(F)F + hydrogen peroxide (OO) -> O=C(O)OCCO + OC(O)C(F)(F)F
Broken: C-C in O=C(OCCO)C(O)C(F)(F)F 87.4, O-O in hydrogen peroxide (OO) 50.1
Formed: C-O in O=C(O)OCCO 112.0, C-O in OC(O)C(F)(F)F 97.5
ΔH = 137.5 - 209.5 = -72.0 kcal/mol

COC(=O)CNC(=O)CC(C)=O + ammonia (N) -> methylamine (CN) + CC(=O)CC(=O)NCC(=O)O
Broken: C-O in COC(=O)CNC(=O)CC(C)=O 88.6, N-H in ammonia (N) 107.2
Formed: C-N in methylamine (CN) 84.2, O-H in CC(=O)CC(=O)NCC(=O)O 110.4
ΔH = 195.8 - 194.6 = 1.2 kcal/mol

Cc1cocc1Cl + hydrogen chloride (Cl) -> chlorine (ClCl) + Cc1ccoc1
Broken: Cl-C in Cc1cocc1Cl 101.5, Cl-H in hydrogen chloride (Cl) 103.0
Formed: Cl-Cl in chlorine (ClCl) 57.8, C-H in Cc1ccoc1 119.7
ΔH = 204.5 - 177.5 = 27.0 kcal/mol